Heats of reaction (computed, gas phase, 298.15 K, ±0.04 eV)

reaction	reaction enthalpy (eV)
FC(F)(F)OC(CCc1nnsn1)C1CCN1 + C -> CCCc1nnsn1 + FC(F)(F)OCC1CCN1	0.311
FC(F)(F)OC(CCc1nnsn1)C1CCN1 + C -> CC(OC(F)(F)F)C1CCN1 + CCc1nnsn1	0.142
FC(F)(F)OC(CCc1nnsn1)C1CCN1 + ClCl -> FC(F)(F)OC(CCc1nnsn1)C1CC(Cl)N1 + Cl	-1.381
FC(F)(F)OC(CCc1nnsn1)C1CCN1 + ClCl -> FC(F)(F)OC(CCc1nnsn1)C1(Cl)CCN1 + Cl	-1.402